## Heats of reaction, computed (isolated molecules, 298.15 K, ±2 kJ/mol)

reaction                         type                                reaction enthalpy (kJ/mol)  ΔG (kJ/mol)
C1CCCC1 + ClCl = ClC1CCCC1 + Cl  chlorination of a saturated carbon  -136                        -134